Computed heats of reaction (gas phase, 298.15 K, from a machine-learned potential, ±0.6 kcal/mol)

reaction: type; ΔH (kcal/mol)
C=COCC(N)=O + C = C=COC + CC(N)=O: exchange of groups with methane; 4.7
C=COCC(N)=O + C = C=COCC + NC=O: exchange of groups with methane; 7.5
CC(=O)NCN(C=O)C[SiH3] + ClCl = CC(=O)NCN(C=O)C([SiH3])Cl + Cl: chlorination of a saturated carbon; -30.0
CC(=O)NCN(C=O)C[SiH3] + ClCl = O=CN(C[SiH3])CNC(=O)CCl + Cl: chlorination of a saturated carbon; -26.0